## Isomers (calculated, isolated molecules, 298.15 K)

### C13H19ClO4S (±0.3 kcal/mol)

isomer: ΔH relative to the lowest isomer listed (kcal/mol)
C[C@H]1[C@H](S)[C@H]2[C@@H]1[C@@H](Cl)C[C@H]2O[C@@H]1COC[C@H]1C(=O)O: 0.0
C[C@H]1[C@@H](S)[C@H]2[C@@H]1[C@@H](Cl)C[C@@H]2O[C@H]1COC[C@H]1C(=O)O: 0.2
C[C@H]1[C@H](S)[C@@H]2[C@@H]1[C@H](Cl)C[C@H]2O[C@H]1COC[C@@H]1C(=O)O: 16.7

### C14H19N3O2 (±0.3 kcal/mol)

C=C[C@H]1CCCO[C@@H]1C(=O)c1ccc(NN)c(N)c1: 0.0
C=C[C@H]1CCCO[C@H]1C(=O)c1ccc(NN)c(N)c1: 3.2

### C16H19F (±0.7 kcal/mol)

CC(C)(C)[C@@H]1C=C[C@@H](c2ccc(F)cc2)C=C1: 0.0
CC(C)(C)/C=C/C=C/C=C/c1ccc(F)cc1: 8.3
Fc1ccc([C@H]2C=CCC[C@@H]2C2CCC2)cc1: 8.8
C=C[C@H](C[C@@H](C=C)c1ccc(F)cc1)C(=C)C: 24.1

### C4H10BrNOSi (±0.4 kcal/mol)

NC(=O)CC[C@H]([SiH3])Br: 0.0
NC(=O)[C@H](Br)CC[SiH3]: 1.2
CN(C[SiH3])C(=O)CBr: 18.2
CO/C(CBr)=N/C[SiH3]: 33.8